Calculated binding of pairs of molecules (isolated molecules, best geometry found, against the relaxed molecules far apart, ±0.1 kcal/mol)

pair: binding energy (kcal/mol) | closest contact
N#CCCO with Oc1ccccc1: 8.4 | O···H 1.91 Å
N/C=C/[N+](=O)[O-] with CC=O: 7.6 | H···O 1.99 Å
C=C=CCSC with CF: 3.3 | H···H 2.42 Å
N/N=C/CF with Cl: 6.9 | N···H 1.83 Å
C[N+](C)(C)C with NC(N)=O: 18.7 | H···O 2.24 Å
O=C1CCO1 with Clc1ccccc1: 5.2 | H···H 2.82 Å